Enthalpies of isomers of C6H14BNO4, computed (gas phase, 298.15 K, from a machine-learned potential, ±0.9 kJ/mol):

| isomer | enthalpy above the lowest of these (kJ/mol) |
| --- | --- |
| OB(O)[C@@H]1CCCN[C@@H](O)[C@H]1O | 24 |
| OB(O)[C@@H]1CCCN[C@@H](O)[C@@H]1O | 7 |
| OB(O)[C@@H]1CCCN[C@H](O)[C@H]1O | 0 |
| OB(O)[C@@H]1CCCN[C@H](O)[C@@H]1O | 0 |